**Bonds broken and formed (computed, gas phase, 298.15 K, bond dissociation enthalpies in kJ/mol, machine-learned potential, ±2 kJ/mol)**

NC(O)c1c[nH]nn1 + hydrogen peroxide (OO) -> Oc1c[nH]nn1 + NC(O)O
Broken: C-C in NC(O)c1c[nH]nn1 455, O-O in hydrogen peroxide (OO) 210
Formed: C-O in Oc1c[nH]nn1 494, C-O in NC(O)O 424
ΔH = 665 - 918 = -253 kJ/mol